Enthalpies of isomers of C7H7F3, computed (gas phase, 298.15 K, from a machine-learned potential, ±0.5 kcal/mol):

isomer: relative enthalpy (kcal/mol)
C=CCC1=C[C@H]1C(F)(F)F: 20.9
FC(F)(F)C#CCC1CC1: 18.7
C=CCCC#CC(F)(F)F: 12.6
C=CCC#CCC(F)(F)F: 4.7
CC#C/C(C)=C/C(F)(F)F: 0.1
C=C(C)C#CCC(F)(F)F: 0.0